Torsional profiles of FC(F)(F)[C@@H]1C=CC2=CC=C[C@@H]21 (computed, gas phase, the rest relaxed at each angle, atoms numbered as in the SMILES, hydrogens last, machine-learned potential, ±0.1 kcal/mol)

F1-C2-C5-C6 angle (degrees)	energy (kcal/mol)
-150	2.7
-120	6.1
-90	3.2
-60	0.0
-30	2.9
0	6.1
30	3.1
60	0.0
90	2.7
120	6.1
150	3.4
180	0.0